Molecules heated until they break, 1.5 ps at each temperature, calculated

SMILES,first breaks at (K),bonds broken,pieces
C1C2CC3CC1CC(C1C(C45CC6CC(CC(C6)C4)C5)C(C45CC6CC(CC(C6)C4)C5)C1C14CC5CC(CC(C5)C1)C4)(C2)C3,4000,16 C–C and 3 C–H,"C19H27, C10H15, C10H14, C3H5 and C2H3"
O=C(NNC(F)(F)C12CC(C(F)(F)NNC(=O)OO)(C1)C2)OO,2500,2 C–N and 2 O–O,"C7H10F4N4, 2 CO2 and 2 HO"
FC(F)(F)NNBC12CC(BNNC(F)(F)F)(C1)C2,2500,"B–C, B–H, N–H and N–N",C7H10B2F6N4 and H2 (hydrogen)
NC(=O)SSC1CC(SSC(N)=O)CC(SSC(N)=O)C1,3200,C–H and C–S,"C8H12N2O2S4, CH2NOS2 and H"
O=C(NC(F)(F)F)OOOC(=O)B1NBNBN1C(=O)OOOC(=O)NC(F)(F)F,1800,"B–C, C–N and 2 O–O","2 C2HF3NO3, B3H4N3 and 2 CO2"
[N-]=[N+]=N[Si](F)(C12CC(C(=O)O)(C1)C2)[Si](C#C[SiH2]Cl)([SiH2]SS[N+](=O)[O-])C(=O)O,2500,"N–S, Si–H and S–S",C9H12ClFN3O4S2Si4 and NO2
N#CC1COCCOC(C#N)CO1,4000,"2 C–C, C–H and 3 C–O","C2H4 (ethylene), C2HNO, C2H2O, CH2O and CHN"
C1CCC(NNC23CC(NNC4CCCCC4)(C2)C3)CC1,3200,2 C–C and N–N,C11H20N3 and C6H12N
[N-]=[N+]=N[SiH2]OC(=O)C1CC12CC2S,4000,"2 C–C, C–H, N=N, O–Si and Si–H",C6H9NO2SSi and N2
C=C/C=C/C(C)(C)PC12CC(C#CPC(F)(F)F)(C1)C2,2500,C–P,C8H8F3P2 and C7H11
FC12C3C4(F)C1(F)C1(F)C2(F)C3(F)C41F,none up to 4000,none,C8HF7
COOC(=O)P1(C(=O)OOC)=N[PH2]=N[PH2]=N1,1800,2 C–P and 2 O–O,"P3H4N3, 2 CH3O and 2 CO2"
Fc1ccc(SC(F)(F)C2CC23CC3C(F)(F)Sc2ccc(F)cc2)cc1,3200,2 C–C and 2 C–S,C7H6F4 and 2 C6H4FS
CONNC1CC(NNOC)CC(NNOC)C1,2500,N–H and 2 N–O,"C7H17N6O, 2 CH3O and H"
CC(C)(PF)c1ccsc1C(C)(C)PF,3200,C–P and P–H,C10H15FPS and PHF
ONC(F)(F)c1ccc2c(c1)C1c3ccccc3C2(C(F)(F)NO)c2ccccc21,4000,"3 C~C, 3 C–C and N–O","C14H9, C3H3F2NO, C4H2, CHF2N and HO"
O=C(SC1CC1)c1sc(C(=O)SC2CC2)c(C(=O)SC2CC2)c1C(=O)SC1CC1,3200,3 C–C and 2 C–S,"C15H11O4S4, C3H5S and C2H4 (ethylene)"
O=C(NC1CC1)C12CC([SiH2]c3cc(C=CSSOC4CC4)c(PCO)cc3NNOO/N=N/P)(C1)C2,1000,O–O,C21H29N3O4PS2Si and PH2N2O
N#CC(=O)BOC12CC3(C=O)CC(SC45CC(S[N+](=O)[O-])(C4)C5)(C1)CC(C(=O)O)(C3)C2,1800,B–C and C–C,C18H21BN2O6S2 and CO
BCc1ccc(/N=N/C=O)cc1,2500,C–H and 2 C–N,"C7H9B, N2 and CO"